Proton affinities, computed (isolated molecules, 298.15 K, machine-learned potential, ±0.6 kcal/mol)

**CCc1cnccc1NC(C)=O**

ion formed	atom	proton affinity (kcal/mol)
CCc1c[nH+]ccc1NC(C)=O	N	234.0
CCc1cnccc1NC(C)=[OH+]	O	207.1

**COc1ccc(C=COCC(F)F)cc1**

ion formed	atom	proton affinity (kcal/mol)
C[OH+]c1ccc(C=COCC(F)F)cc1	O	191.1
COc1ccc(C=C[OH+]CC(F)F)cc1	O	188.4